**Calculated reaction thermochemistry (isolated molecules, 298.15 K, ±3 kJ/mol)**

{"reaction": "c1cc2occc2nn1 + nitric acid (O[N+](=O)[O-]) = O=[N+]([O-])c1cc2nnccc2o1 + water (O)", "reaction_enthalpy_kj_per_mol": -92}
{"reaction": "c1cc2oncc2nn1 + nitric acid (O[N+](=O)[O-]) = O=[N+]([O-])c1cc2oncc2nn1 + water (O)", "reaction_enthalpy_kj_per_mol": -99}
{"reaction": "c1cc2onnc2nn1 + chlorine (ClCl) = Clc1cnnc2nnoc12 + hydrogen chloride (Cl)", "reaction_enthalpy_kj_per_mol": -108}
{"reaction": "c1cc2scnc2nn1 + chlorine (ClCl) = Clc1cc2scnc2nn1 + hydrogen chloride (Cl)", "reaction_enthalpy_kj_per_mol": -118}
{"reaction": "c1ccc(C(COc2ccncn2)SC2CC2)cc1 + methane (C) = CC(SC1CC1)c1ccccc1 + COc1ccncn1", "reaction_enthalpy_kj_per_mol": 20}
{"reaction": "c1ccc(CC2CCCO2)nc1 + chlorine (ClCl) = ClC(c1ccccn1)C1CCCO1 + hydrogen chloride (Cl)", "reaction_enthalpy_kj_per_mol": -118}